## Computed bonds broken and formed (isolated molecules, 298.15 K, bond dissociation enthalpies in kcal/mol, ±0.6 kcal/mol)

C#CCC(C)(O)O + F -> CF + C#CCC(O)O
Broken: C-C in C#CCC(C)(O)O 89.2, F-H in F 136.3
Formed: C-F in CF 110.3, C-H in C#CCC(O)O 95.6
ΔH = 225.5 - 205.9 = 19.6 kcal/mol

C#CCC(O)(O)Cc1ccc(F)cc1 + F -> FCc1ccc(F)cc1 + C#CCC(O)O
Broken: C-C in C#CCC(O)(O)Cc1ccc(F)cc1 77.7, F-H in F 136.3
Formed: C-F in FCc1ccc(F)cc1 98.9, C-H in C#CCC(O)O 95.6
ΔH = 214.0 - 194.5 = 19.5 kcal/mol

C#CCC(O)(O)c1ccc(C)cc1 + CCl -> C + C#CCC(O)(O)c1ccc(C)cc1Cl
Broken: H-C in C#CCC(O)(O)c1ccc(C)cc1 113.0, C-Cl in CCl 83.6
Formed: H-C in C 104.7, C-Cl in C#CCC(O)(O)c1ccc(C)cc1Cl 94.0
ΔH = 196.6 - 198.7 = -2.1 kcal/mol

C#CCCC(O)(O)CC#N + [H][H] -> C#N + C#CCCC(C)(O)O
Broken: C-C in C#CCCC(O)(O)CC#N 121.9, H-H in [H][H] 104.1
Formed: C-H in C#N 126.3, C-H in C#CCCC(C)(O)O 103.4
ΔH = 226.0 - 229.7 = -3.7 kcal/mol